**Calculated tautomers (gas phase, 298.15 K, ±1.7 kJ/mol)**

tautomer A	tautomer B	ΔH (A to B) (kJ/mol)	ΔG (A to B) (kJ/mol)	B at equilibrium (%)
CC(=O)NC(O)=NCl	CC(=O)NC(=O)NCl	-29	-31	>99
CC(O)=NC(O)=NCl	CC(=O)NC(=O)NCl	-77	-80	>99
C=C(O)NC(O)=NCl	CC(=O)NC(=O)NCl	-120	-124	>99
CC(O)=NC(=O)NCl	CC(=O)NC(=O)NCl	-30	-32	>99
CC(O)=NCCC(C)S	CC(=O)NCCC(C)S	-54	-55	>99
C=C(O)NCCC(C)S	CC(=O)NCCC(C)S	-104	-108	>99
C=C(O)NC=NC(C)=O	CC(=O)N=CNC(C)=O	-77	-81	>99
C=C(O)N=CN=C(C)O	CC(=O)N=CNC(C)=O	-105	-109	>99
C=C(O)N=CNC(C)=O	CC(=O)N=CNC(C)=O	-71	-71	>99
C=C(O)N=CNC(=C)O	CC(=O)N=CNC(C)=O	-152	-157	>99